**Vibrations, calculated (isolated molecules, harmonic)**

C[C@H]1CCCCC[C@@H]1/C=N\O, C9H17NO:

Vibrational wavenumbers, cm⁻¹: 34, 59, 138, 180, 196, 238, 250, 296, 304, 318, 360, 413, 419, 463, 507, 548, 582, 681, 772, 823, 835, 862, 869, 909, 917, 950, 961, 992, 1002, 1057, 1071, 1090, 1106, 1121, 1145, 1188, 1214, 1230, 1262, 1277, 1285, 1312, 1335, 1339, 1354, 1370, 1381, 1388, 1397, 1401, 1407, 1411, 1419, 1488, 1491, 1493, 1500, 1504, 1506, 1513, 1711, 2999, 3015, 3019, 3020, 3024, 3028, 3031, 3062, 3064, 3066, 3071, 3072, 3082, 3103, 3115, 3146, 3846
Zero-point energy: 159.3 kcal/mol
Entropy at 298.15 K (vibrations below 60 cm^-1 counted as 60): 433.4 J/(mol K)
Rotational constants (GHz): 1.643, 0.778, 0.632

CC[C@]1(C=O)NC[C@H](Br)CO1, C7H12BrNO2:

Vibrational wavenumbers, cm⁻¹: 54, 76, 97, 161, 187, 202, 212, 253, 267, 290, 341, 413, 424, 475, 480, 555, 657, 738, 780, 790, 813, 902, 921, 932, 973, 1021, 1045, 1079, 1103, 1121, 1126, 1140, 1195, 1232, 1250, 1277, 1316, 1339, 1349, 1371, 1386, 1401, 1408, 1423, 1489, 1504, 1504, 1508, 1514, 1517, 1797, 2967, 3028, 3044, 3047, 3053, 3094, 3108, 3117, 3122, 3130, 3140, 3531
Zero-point energy: 119.8 kcal/mol
Entropy at 298.15 K (vibrations below 60 cm^-1 counted as 60): 447.4 J/(mol K)
Rotational constants (GHz): 1.804, 0.373, 0.358

CC[C@]1(C=O)NC[C@@H](Br)CO1, C7H12BrNO2:

Vibrational wavenumbers, cm⁻¹: 64, 82, 88, 150, 186, 213, 233, 241, 246, 324, 336, 395, 435, 456, 486, 587, 631, 753, 776, 790, 817, 912, 922, 945, 985, 1017, 1038, 1080, 1115, 1125, 1139, 1176, 1191, 1225, 1235, 1267, 1309, 1337, 1344, 1371, 1385, 1392, 1404, 1425, 1486, 1494, 1497, 1507, 1516, 1519, 1792, 2937, 3040, 3044, 3052, 3062, 3089, 3102, 3122, 3123, 3139, 3146, 3518
Zero-point energy: 119.8 kcal/mol
Entropy at 298.15 K (vibrations below 60 cm^-1 counted as 60): 446.2 J/(mol K)
Rotational constants (GHz): 1.950, 0.381, 0.372

c1cnc2c(c1)C[C@H](NCc1ccc3ccccc3n1)CC2, C19H19N3:

Vibrational wavenumbers, cm⁻¹: 27, 39, 53, 64, 110, 127, 175, 183, 225, 238, 280, 288, 315, 355, 398, 401, 415, 435, 442, 480, 488, 500, 515, 528, 530, 580, 598, 624, 664, 676, 716, 730, 743, 768, 782, 797, 800, 818, 829, 843, 852, 886, 895, 906, 946, 956, 962, 967, 973, 993, 995, 999, 1000, 1035, 1040, 1070, 1080, 1117, 1130, 1134, 1155, 1159, 1164, 1184, 1208, 1215, 1231, 1239, 1248, 1257, 1271, 1279, 1287, 1289, 1329, 1343, 1353, 1373, 1381, 1387, 1402, 1410, 1415, 1460, 1467, 1478, 1485, 1489, 1493, 1498, 1507, 1514, 1545, 1612, 1622, 1637, 1648, 1666, 2955, 3008, 3028, 3034, 3053, 3068, 3073, 3085, 3096, 3165, 3169, 3174, 3180, 3186, 3200, 3203, 3209, 3210, 3541
Zero-point energy: 215.7 kcal/mol
Entropy at 298.15 K (vibrations below 60 cm^-1 counted as 60): 544.0 J/(mol K)
Rotational constants (GHz): 0.539, 0.247, 0.204

C=C/C=C(/C(=O)[C@H]1CO1)c1ccc(C#N)cc1, C14H11NO2:

Vibrational wavenumbers, cm⁻¹: 27, 43, 58, 62, 81, 121, 131, 148, 197, 225, 233, 266, 286, 315, 351, 392, 411, 446, 494, 534, 551, 572, 650, 659, 680, 689, 755, 772, 804, 842, 862, 863, 888, 933, 949, 962, 978, 985, 997, 1030, 1040, 1043, 1104, 1129, 1138, 1161, 1179, 1201, 1204, 1223, 1242, 1280, 1299, 1324, 1339, 1379, 1434, 1444, 1460, 1519, 1546, 1596, 1621, 1658, 1664, 1739, 2280, 3129, 3150, 3156, 3162, 3181, 3190, 3192, 3210, 3212, 3235, 3248
Zero-point energy: 133.7 kcal/mol
Entropy at 298.15 K (vibrations below 60 cm^-1 counted as 60): 529.5 J/(mol K)
Rotational constants (GHz): 0.584, 0.334, 0.225

C=C/C=C(\C(=O)[C@H]1CO1)c1ccc(C#N)cc1, C14H11NO2:

Vibrational wavenumbers, cm⁻¹: 24, 44, 46, 71, 82, 109, 130, 144, 167, 190, 247, 262, 290, 312, 361, 378, 408, 467, 502, 510, 549, 557, 625, 657, 661, 694, 746, 774, 787, 850, 852, 884, 896, 925, 928, 943, 965, 976, 989, 1003, 1020, 1039, 1093, 1134, 1163, 1165, 1199, 1208, 1223, 1227, 1258, 1284, 1299, 1328, 1337, 1369, 1394, 1437, 1462, 1522, 1546, 1601, 1631, 1656, 1678, 1746, 2279, 3114, 3148, 3150, 3168, 3179, 3187, 3194, 3211, 3212, 3216, 3248
Zero-point energy: 133.4 kcal/mol
Entropy at 298.15 K (vibrations below 60 cm^-1 counted as 60): 531.3 J/(mol K)
Rotational constants (GHz): 0.850, 0.272, 0.239